Distorted molecules: calculated positions (Å) and forces (eV/Å, ±0.009); atoms in the order of the SMILES, hydrogens last

C=CCCC(=O)SCC=C:

Energy above the relaxed shape: 7.456 eV

atom,x (Å),y (Å),z (Å),Fx (eV/Å),Fy (eV/Å),Fz (eV/Å)
C1,-3.813,-0.248,-1.745,1.359,8.673,-4.907
C2,-2.751,0.238,-1.118,-2.950,-6.957,4.941
C3,-2.138,1.496,-0.815,3.756,-0.864,-2.635
C4,-0.495,1.305,-1.071,-0.679,-2.397,0.920
C5,0.217,0.217,-0.030,-1.595,1.802,-2.431
O6,-0.282,0.132,1.038,-0.349,-0.658,2.350
S7,1.643,-0.700,-0.533,-3.079,5.518,-10.023
C8,2.087,-1.471,0.708,-2.287,0.507,11.001
C9,2.761,-0.513,1.727,2.535,-0.857,2.786
C10,4.040,-0.944,2.193,-7.058,5.684,0.133
H11,-4.046,0.783,-2.704,0.034,-2.267,2.014
H12,-4.495,-0.884,-2.132,-1.275,-3.040,0.109
H13,-2.804,-0.683,-0.283,1.954,2.303,-0.944
H14,-2.569,2.201,-1.509,0.311,0.771,-0.052
H15,-2.047,1.815,0.172,-1.063,0.258,1.749
H16,-0.072,2.207,-0.745,0.897,1.399,-0.100
H17,-0.209,0.981,-2.057,-0.101,0.415,-0.521
H18,2.574,-2.287,0.477,3.173,-3.895,-0.914
H19,1.152,-1.861,1.237,0.902,0.263,-0.347
H20,2.151,0.509,2.320,1.913,-3.564,-2.308
H21,4.694,-1.574,1.874,2.880,-4.709,-2.673
H22,4.540,-0.282,2.799,0.721,1.615,1.852

C=C(CO/C=C/CN)Cc1ccccc1:

Energy above the relaxed shape: 0.676 eV

atom,x (Å),y (Å),z (Å),Fx (eV/Å),Fy (eV/Å),Fz (eV/Å)
C1,2.378,-0.761,2.589,-1.215,0.701,-1.058
C2,1.292,-0.266,1.951,1.056,-0.285,-0.289
C3,1.430,0.363,0.564,-1.593,-0.696,1.790
O4,0.754,1.599,0.626,0.220,0.841,-1.479
C5,0.693,2.275,-0.592,-0.330,0.473,1.365
C6,1.180,1.922,-1.787,0.050,-0.881,1.795
C7,0.985,2.780,-2.946,1.117,-2.021,-2.950
N8,0.128,2.144,-4.025,-0.542,2.273,1.552
C9,-0.091,-0.378,2.502,0.297,-1.535,-0.889
C10,-0.986,-1.157,1.555,-0.383,-0.118,-0.035
C11,-1.879,-0.483,0.746,-1.237,0.064,-1.292
C12,-2.721,-1.187,-0.184,1.100,0.564,1.181
C13,-2.647,-2.554,-0.257,-0.018,-1.528,-0.054
C14,-1.765,-3.279,0.596,-0.431,5.087,-0.297
C15,-0.941,-2.564,1.456,0.173,0.271,0.382
H16,3.340,-0.634,2.147,0.559,-0.059,-0.119
H17,2.296,-1.291,3.509,-0.039,-0.194,0.568
H18,2.448,0.447,0.344,1.639,0.466,-0.543
H19,0.943,-0.253,-0.181,-0.128,-0.375,-0.220
H20,0.191,3.240,-0.409,0.232,-0.582,-0.316
H21,1.696,0.964,-1.854,-0.068,0.284,-0.363
H22,0.561,3.689,-2.687,-0.836,1.719,0.480
H23,1.964,2.976,-3.443,-0.652,0.051,0.357
H24,0.558,1.348,-4.392,0.757,-1.427,-0.466
H25,-0.745,1.872,-3.583,0.161,-0.151,-0.219
H26,-0.506,0.572,2.653,-0.565,1.425,0.184
H27,-0.034,-0.879,3.444,-0.031,-0.333,0.698
H28,-1.974,0.610,0.766,0.226,-0.474,0.170
H29,-3.400,-0.661,-0.825,-0.139,0.305,-0.110
H30,-3.279,-3.103,-0.986,0.511,0.413,0.627
H31,-1.642,-4.257,0.520,0.208,-4.179,-0.303
H32,-0.233,-3.079,2.101,-0.100,-0.097,-0.147

C#CCC/N=C/C(C)=O:

Energy above the relaxed shape: 1.018 eV

atom,x (Å),y (Å),z (Å),Fx (eV/Å),Fy (eV/Å),Fz (eV/Å)
C1,-0.608,-2.749,-1.087,0.006,0.006,0.003
C2,-0.585,-1.668,-1.620,-0.004,0.007,0.007
C3,-0.512,-0.340,-2.224,0.001,-0.019,-0.007
C4,0.579,0.516,-1.576,0.014,0.001,-0.023
N5,0.213,0.798,-0.203,0.028,-0.026,-0.015
C6,0.922,0.265,0.705,0.674,-0.414,-0.176
C7,0.588,0.466,2.150,1.255,-0.831,-2.034
C8,-0.624,1.237,2.270,-0.336,0.401,7.867
O9,1.320,-0.022,2.986,-0.531,0.345,0.256
H10,-0.638,-3.704,-0.624,-0.003,-0.003,-0.007
H11,-1.471,0.165,-2.113,-0.009,0.004,-0.004
H12,-0.307,-0.433,-3.290,0.004,0.000,0.009
H13,0.637,1.465,-2.108,-0.001,0.002,-0.004
H14,1.545,0.005,-1.652,-0.006,0.003,0.001
H15,1.798,-0.359,0.510,0.040,-0.019,-0.120
H16,-0.596,2.238,2.018,0.177,1.733,-1.278
H17,-1.517,0.754,2.077,-1.497,-0.962,-1.151
H18,-0.726,1.345,3.565,0.191,-0.229,-3.325

CC#CCN(C)C(=O)CCC#N:

Energy above the relaxed shape: 1.555 eV

atom,x (Å),y (Å),z (Å),Fx (eV/Å),Fy (eV/Å),Fz (eV/Å)
C1,-3.553,-1.145,1.158,0.015,1.058,0.482
C2,-2.206,-1.299,0.544,-6.841,1.025,3.040
C3,-1.165,-1.458,0.076,7.352,-0.763,-3.510
C4,0.236,-1.566,-0.557,-2.997,1.187,-1.666
N5,1.205,-0.860,0.196,0.116,-4.142,0.463
C6,1.640,-1.574,1.357,1.170,-1.355,-0.196
C7,1.443,0.409,0.130,-2.544,2.440,-3.341
O8,2.078,1.002,0.909,3.301,2.347,3.711
C9,0.765,1.226,-0.966,-1.934,-0.777,-2.667
C10,1.075,2.778,-0.916,3.442,-4.192,-1.410
C11,0.448,3.468,-1.973,-0.293,1.003,-1.851
N12,0.046,4.008,-2.920,-0.035,-0.240,0.560
H13,-4.044,-2.110,1.238,0.007,-0.077,-0.009
H14,-3.481,-0.714,2.206,0.044,-0.521,-1.272
H15,-4.240,-0.464,0.579,0.928,-0.685,0.432
H16,0.416,-2.615,-0.690,0.736,-0.448,0.299
H17,0.202,-1.150,-1.615,-0.172,-0.438,1.354
H18,2.003,-2.585,1.158,-0.151,0.079,-0.723
H19,0.890,-1.724,2.069,-1.561,0.163,1.057
H20,2.455,-1.118,1.839,0.838,1.035,0.414
H21,-0.402,1.072,-0.872,2.183,0.196,-0.359
H22,1.096,0.793,-2.025,-0.873,0.982,2.043
H23,2.227,2.781,-0.953,-1.758,0.655,-0.136
H24,0.801,3.085,-0.004,-0.971,1.469,3.287

OB(O)C[SiH2]c1ccco1:

Energy above the relaxed shape: 0.417 eV

atom,x (Å),y (Å),z (Å),Fx (eV/Å),Fy (eV/Å),Fz (eV/Å)
O1,1.742,-0.752,-1.061,-0.418,0.261,0.711
B2,0.826,-0.638,-2.050,-0.632,-0.194,-2.341
O3,1.101,-1.276,-3.287,0.103,0.505,1.729
C4,-0.546,0.229,-1.983,0.762,-0.598,-0.935
Si5,-1.601,-0.229,-0.531,-0.396,0.488,-0.479
C6,-0.724,0.210,1.013,1.881,0.789,1.660
C7,-0.034,-0.530,1.970,-1.174,0.653,-0.522
C8,0.529,0.430,2.899,1.166,-3.979,1.517
C9,0.263,1.616,2.433,-0.428,1.425,-0.678
O10,-0.454,1.590,1.318,-1.189,-1.346,-1.443
H11,1.387,-0.349,-0.251,0.413,-0.220,-0.204
H12,1.939,-1.759,-3.217,-0.383,0.214,-0.079
H13,-1.076,0.159,-2.972,0.415,-0.080,0.982
H14,-0.245,1.276,-1.875,-0.097,0.042,0.129
H15,-1.839,-1.661,-0.452,-0.040,-0.424,0.026
H16,-2.882,0.489,-0.544,-0.156,0.022,-0.035
H17,-0.061,-1.623,2.018,0.178,0.620,0.114
H18,1.078,0.145,3.809,-0.335,0.459,-0.698
H19,0.522,2.564,2.771,0.329,1.363,0.547

C=CC/C(=N/O)OC:

Energy above the relaxed shape: 0.510 eV

atom,x (Å),y (Å),z (Å),Fx (eV/Å),Fy (eV/Å),Fz (eV/Å)
C1,2.493,1.009,1.179,0.010,0.027,0.006
C2,1.720,0.008,0.763,-0.234,-0.009,-0.064
C3,1.244,-0.145,-0.651,-0.782,0.533,-0.400
C4,-0.295,-0.075,-0.800,5.083,-7.570,5.761
N5,-0.805,0.764,-1.446,-3.843,5.356,-4.234
O6,-2.205,0.602,-1.550,-0.140,0.283,-0.191
O7,-0.811,-1.180,-0.085,0.003,1.410,-0.895
C8,-2.073,-1.004,0.570,0.061,-0.081,-0.039
H9,2.824,1.783,0.499,-0.002,0.000,-0.004
H10,2.812,1.080,2.209,0.009,-0.011,-0.012
H11,1.396,-0.752,1.464,0.004,-0.001,-0.007
H12,1.629,0.654,-1.280,0.243,0.021,0.007
H13,1.594,-1.100,-1.054,-0.247,0.039,-0.004
H14,-2.438,1.343,-2.112,-0.061,0.010,-0.019
H15,-2.081,-1.734,1.373,-0.023,-0.005,0.024
H16,-2.896,-1.180,-0.115,-0.043,-0.013,0.021
H17,-2.151,-0.001,0.979,-0.038,0.011,0.052

C=C(C)[C@@H]1CC[C@@H](NC(C)=O)CC1:

Energy above the relaxed shape: 10.140 eV

atom,x (Å),y (Å),z (Å),Fx (eV/Å),Fy (eV/Å),Fz (eV/Å)
C1,-2.675,2.832,1.193,-8.468,6.942,13.810
C2,-2.163,2.323,0.268,5.854,-9.485,-7.913
C3,-2.593,2.484,-1.107,1.071,3.540,-3.352
C4,-1.161,1.031,0.670,-0.686,3.456,-12.574
C5,0.221,1.348,-0.209,-2.450,3.202,23.728
C6,1.158,0.465,0.329,1.601,-3.574,3.648
C7,0.836,-0.850,-0.172,-4.863,-5.019,-0.065
N8,1.582,-1.998,0.084,6.237,-3.923,0.951
C9,2.814,-2.246,-0.736,-1.547,1.839,2.520
C10,3.751,-3.368,-0.177,-0.769,2.712,-3.441
O11,3.059,-1.500,-1.672,-0.041,-1.335,0.595
C12,-0.644,-1.411,0.308,3.959,12.105,4.287
C13,-1.626,-0.187,-0.123,-0.366,-3.421,9.935
H14,-3.513,3.589,1.149,1.011,-0.550,-0.544
H15,-2.699,2.525,2.340,1.113,0.422,-2.376
H16,-1.613,2.789,-1.637,-1.446,-0.253,0.113
H17,-3.331,3.421,-1.306,1.609,-2.199,0.782
H18,-2.958,1.653,-1.716,-0.070,-0.199,0.800
H19,-1.065,1.184,1.619,0.909,-0.419,5.675
H20,0.233,1.532,-1.018,-0.588,3.234,-19.005
H21,0.563,2.528,0.289,-0.864,-2.880,-1.421
H22,1.278,0.241,1.485,-0.369,1.534,-1.979
H23,2.055,0.599,-0.107,3.700,0.961,-0.758
H24,0.801,-0.898,-1.235,-0.243,0.666,-1.140
H25,1.670,-2.539,1.027,-0.717,1.895,-2.238
H26,3.755,-4.033,-1.001,0.665,-0.991,-0.636
H27,3.384,-3.830,0.631,-1.575,-1.616,2.959
H28,4.710,-2.969,0.049,0.735,0.370,-0.182
H29,-0.995,-2.204,0.023,-2.877,-8.696,-3.961
H30,-0.644,-1.497,1.476,0.149,0.429,-1.843
H31,-1.634,-0.199,-1.103,-0.501,0.767,-4.713
H32,-2.526,-0.549,0.455,-0.175,0.488,-1.661